Calculated heats of reaction (gas phase, 298.15 K, ±2 to 5 kJ/mol)

{"reaction": "ON=CC1COCC1Cl + hydrogen chloride, Cl → ON=CC1CCOC1 + chlorine, ClCl", "type": "reverse of the chlorination of a saturated carbon", "delta_h_kj_per_mol": 123.2}
{"reaction": "ONCC1CCOC1 → ON=CC1CCOC1 + hydrogen, [H][H]", "type": "reverse of the hydrogenation of the C=N bond", "delta_h_kj_per_mol": 58.1}
{"reaction": "ON=CC1CCOC1Cl + hydrogen chloride, Cl → ON=CC1CCOC1 + chlorine, ClCl", "type": "reverse of the chlorination of a saturated carbon", "delta_h_kj_per_mol": 146.3}
{"reaction": "C=NO + CC1CCOC1 → ON=CC1CCOC1 + methane, C", "type": "reverse of the exchange of groups with methane", "delta_h_kj_per_mol": -27.0}
{"reaction": "O=C(c1nnon1)c1cc2c(cc1C(F)(F)F)CCC2C=NO + hydrogen, [H][H] → ON=CC1CCc2cc(C(F)(F)F)c(C(O)c3nnon3)cc21", "type": "reverse of the loss of hydrogen from the alcohol", "delta_h_kj_per_mol": -81.4}
{"reaction": "ONCC1CCc2cc(C(F)(F)F)c(C(O)c3nnon3)cc21 → ON=CC1CCc2cc(C(F)(F)F)c(C(O)c3nnon3)cc21 + hydrogen, [H][H]", "type": "reverse of the hydrogenation of the C=N bond", "delta_h_kj_per_mol": 60.0}
{"reaction": "Cc1cc2c(cc1C(F)(F)F)CCC2C=NO + OCc1nnon1 → ON=CC1CCc2cc(C(F)(F)F)c(C(O)c3nnon3)cc21 + methane, C", "type": "reverse of the exchange of groups with methane", "delta_h_kj_per_mol": -9.2}
{"reaction": "O=[N+]([O-])c1c2c(cc(C(O)c3nnon3)c1C(F)(F)F)C(C=NO)CC2 + water, O → ON=CC1CCc2cc(C(F)(F)F)c(C(O)c3nnon3)cc21 + nitric acid, O[N+](=O)[O-]", "type": "reverse of the nitration of the aromatic ring with nitric acid", "delta_h_kj_per_mol": 87.7}
{"reaction": "ON=CC1(Cl)CNCCC1OC(F)(F)F + hydrogen chloride, Cl → ON=CC1CNCCC1OC(F)(F)F + chlorine, ClCl", "type": "reverse of the chlorination of a saturated carbon", "delta_h_kj_per_mol": 122.4}
{"reaction": "ONCC1CNCCC1OC(F)(F)F → ON=CC1CNCCC1OC(F)(F)F + hydrogen, [H][H]", "type": "reverse of the hydrogenation of the C=N bond", "delta_h_kj_per_mol": 57.5}
{"reaction": "C=NO + CC1CNCCC1OC(F)(F)F → ON=CC1CNCCC1OC(F)(F)F + methane, C", "type": "reverse of the exchange of groups with methane", "delta_h_kj_per_mol": -20.9}
{"reaction": "ON=CC1CNCCC1(Cl)OC(F)(F)F + hydrogen chloride, Cl → ON=CC1CNCCC1OC(F)(F)F + chlorine, ClCl", "type": "reverse of the chlorination of a saturated carbon", "delta_h_kj_per_mol": 116.1}